# Isomers, calculated (isolated molecules, 298.15 K)

## C6H9FO (±0.18 kcal/mol)

| isomer | relative enthalpy (kcal/mol) |
| --- | --- |
| C=CO[C@@H](C)/C=C\F | 0.0 |
| C=CO[C@@H](C)/C=C/F | 1.0 |

## C7H12BrOP (±0.2 kcal/mol)

| isomer | relative enthalpy (kcal/mol) |
| --- | --- |
| C=CO[C@@H](Br)/C=C\P(C)C | 0.0 |
| C=CO[C@@H](Br)/C=C/P(C)C | 0.2 |

## C9H15NO (±0.2 kcal/mol)

| isomer | relative enthalpy (kcal/mol) |
| --- | --- |
| CC(C)(C)[C@@H]1CO[C@@H](C#N)C1 | 0.0 |
| CC(C)(C)[C@@H]1CO[C@H](C#N)C1 | 0.0 |

## C7H11FO2 (±0.2 kcal/mol)

| isomer | relative enthalpy (kcal/mol) |
| --- | --- |
| CC(=O)O[C@@H]1CCC[C@H]1F | 0.0 |
| CC(=O)O[C@@H]1CCC[C@@H]1F | 0.6 |

## C6H11FN2O2 (±0.5 kcal/mol)

| isomer | relative enthalpy (kcal/mol) |
| --- | --- |
| CC(=O)N[C@@H]1CN(F)CCO1 | 0.0 |
| CC(=O)ON1CCN(F)CC1 | 32.5 |

## C12H17N4O2PS (±0.9 kcal/mol)

| isomer | relative enthalpy (kcal/mol) |
| --- | --- |
| CP(C)c1cncc(NC(=O)N[C@@]2(S)CN[C@H]2C=O)c1 | 0.0 |
| CP(C)[C@@H]1CNC[C@@]1(C#N)S(=O)(=O)Nc1cccnc1 | 5.1 |

## C10H11F3N2O3 (±0.8 kcal/mol)

| isomer | relative enthalpy (kcal/mol) |
| --- | --- |
| N[C@@H](Oc1ccccc1)C(=O)NCOC(F)(F)F | 0.0 |
| COC(=O)[C@@H](OCc1nccc(C)n1)C(F)(F)F | 13.7 |
| C=Cc1c(CC)c(O)n(/C=N/O)c1OC(F)(F)F | 63.0 |

## C11H23N3OS (±0.3 kcal/mol)

| isomer | relative enthalpy (kcal/mol) |
| --- | --- |
| CC(=O)N[C@@H]1CCC[C@](C)(S)[C@@H]1CNCN | 0.0 |
| CC(=O)N[C@@H]1CCC[C@@](C)(S)[C@H]1CNCN | 1.8 |
| CC(=O)N[C@@H]1CCC[C@](C)(S)[C@H]1CNCN | 2.3 |
| CC(=O)N[C@@H]1CCC[C@@](C)(S)[C@@H]1CNCN | 3.9 |